Tautomers (calculated, gas phase, 298.15 K, ±1.7 kJ/mol)

tautomer A: tautomer B | ΔH (A to B) (kJ/mol) | ΔG (A to B) (kJ/mol)
OCN1CC(O)C=C1O: O=C1CC(O)CN1CO | -103 | -106
CN(CF)C(O)=CC=O: CN(CF)C(=O)CC=O | -6 | -12
CN(CF)C(=O)C=CO: CN(CF)C(=O)CC=O | 14 | 8
C=CC(O)=CC(=O)SC: C=CC(=O)CC(=O)SC | 19 | 16
C=CC(=O)C=C(O)SC: C=CC(=O)CC(=O)SC | -9 | -12
C=C(O)CC1CCO1: CC(=O)CC1CCO1 | -37 | -42
CC(O)=CC1CCO1: CC(=O)CC1CCO1 | -29 | -31